## Computed bonds broken and formed (gas phase, 298.15 K, bond dissociation enthalpies in kJ/mol, ±2 kJ/mol)

CSC1CCCC(C)N1 + ammonia, N → CC1CCCC(N)N1 + methanethiol, CS; broken C-S in CSC1CCCC(C)N1 281.9, N-H in ammonia, N 448.6; formed C-N in CC1CCCC(N)N1 347.5, S-H in methanethiol, CS 360.3; ΔH 730.5 - 707.8 = 22.7 kJ/mol